Geometry, calculated (gas phase, Å, at the energy minimum)

Sc1c(Cl)cccc1Br, C6H4BrClS

13
C6H4BrClS
H 2.032 -1.400 1.404
C 1.160 0.489 0.894
H -1.790 2.423 -1.140
Br -1.903 -1.996 -1.561
S -2.101 1.166 -1.472
H 0.377 -2.705 0.084
C -0.673 -0.966 -0.569
C 1.248 -0.894 0.860
Cl 0.105 2.865 0.281
C -0.798 0.430 -0.560
H 1.866 1.079 1.458
C 0.327 -1.628 0.125
C 0.151 1.136 0.194

Rotational constants (GHz): 1.495, 0.557, 0.406

CC(C)(C)/N=C\C=C\CCl, C8H14ClN

24
C8H14ClN
H 2.070 1.573 2.661
H 1.712 0.776 4.207
C 0.686 -0.200 1.304
C 0.461 0.265 -1.917
H -1.923 0.109 -3.225
Cl 3.789 0.122 3.357
H -2.722 -1.010 -2.105
C -0.072 -1.279 0.658
H 0.303 1.016 -2.692
H 0.963 -0.591 -2.369
C -0.887 -0.168 -1.340
C -1.617 0.990 -0.660
H -2.549 0.632 -0.222
H -1.030 1.457 0.126
N -0.735 -1.316 -0.430
C -1.758 -0.677 -2.487
H -1.860 1.754 -1.399
H 0.760 0.773 0.841
H -0.055 -2.212 1.223
H -1.277 -1.523 -2.974
C 2.075 0.627 3.194
H 1.125 0.689 -1.168
H 1.244 -1.392 2.942
C 1.298 -0.415 2.474

Rotational constants (GHz): 2.917, 0.374, 0.369

N#CC(=O)c1cc(C[C@@H]2CCSN2)ncc1NN, C11H13N5OS

31
C11H13N5OS
H 3.016 -1.127 0.439
C 3.080 -0.712 -2.217
C -0.247 0.415 -0.600
C -1.025 2.207 0.622
H 0.698 0.672 -2.481
H -3.008 3.777 1.827
S 2.106 -2.770 -0.809
H -1.811 3.701 2.950
C -2.534 -2.339 1.611
H 3.775 -2.750 -2.590
C -1.833 1.404 1.456
C 0.684 -0.059 -1.672
N -2.579 1.942 2.453
H 2.141 -2.431 -3.191
C -1.003 -0.462 0.156
C 2.107 -0.221 -1.139
H -0.956 -1.524 -0.051
N 2.139 -1.216 -0.060
C -2.613 -0.911 1.986
C -1.811 0.012 1.194
H -0.999 3.278 0.771
O -3.338 -0.602 2.916
H -3.180 1.342 2.991
H 2.947 -0.181 -3.159
N -0.266 1.737 -0.355
H 2.431 0.734 -0.719
H 4.099 -0.538 -1.872
N -2.705 3.314 2.676
C 2.848 -2.217 -2.393
N -2.499 -3.462 1.333
H 0.337 -1.013 -2.073

Rotational constants (GHz): 0.627, 0.231, 0.179